**Vibrations (calculated, gas phase, harmonic)**

C=C[C@@H](C[C@H](C=C)[Si](C)(C)C)OC(C)=O, C12H22O2Si:

Harmonic vibrations (cm^-1): 21, 36, 45, 53, 65, 69, 82, 86, 119, 140, 147, 158, 165, 172, 182, 205, 213, 217, 257, 296, 303, 333, 341, 370, 420, 480, 554, 589, 616, 649, 655, 677, 692, 698, 702, 737, 765, 799, 842, 863, 865, 883, 907, 917, 934, 954, 968, 1004, 1018, 1029, 1052, 1061, 1072, 1091, 1133, 1151, 1216, 1252, 1285, 1287, 1288, 1294, 1298, 1318, 1326, 1340, 1368, 1387, 1411, 1456, 1458, 1460, 1462, 1468, 1470, 1472, 1478, 1482, 1488, 1490, 1677, 1697, 1790, 3013, 3025, 3027, 3027, 3035, 3066, 3084, 3100, 3106, 3107, 3108, 3111, 3112, 3118, 3127, 3139, 3142, 3144, 3158, 3180, 3231, 3239
Zero-point energy: 196.8 kcal/mol
Entropy at 298.15 K (vibrations below 60 cm^-1 counted as 60): 626.5 J/(mol K)
Rotational constants (GHz): 0.722, 0.302, 0.273

C=C[C@H](C[C@H](C=C)OC(C)=O)[Si](C)(C)C, C12H22O2Si:

Harmonic vibrations (cm^-1): 14, 28, 43, 48, 59, 68, 74, 88, 113, 135, 144, 159, 164, 168, 180, 203, 205, 215, 255, 285, 304, 328, 343, 391, 424, 507, 530, 596, 607, 628, 650, 677, 696, 701, 714, 737, 766, 798, 823, 862, 863, 880, 911, 921, 946, 958, 969, 998, 1012, 1023, 1044, 1063, 1070, 1098, 1130, 1190, 1194, 1250, 1275, 1287, 1288, 1292, 1295, 1320, 1324, 1337, 1372, 1390, 1410, 1456, 1458, 1460, 1461, 1467, 1469, 1471, 1476, 1481, 1481, 1488, 1680, 1695, 1798, 3018, 3026, 3026, 3028, 3029, 3064, 3073, 3099, 3106, 3107, 3109, 3110, 3112, 3118, 3119, 3139, 3141, 3144, 3155, 3180, 3233, 3242
Zero-point energy: 196.7 kcal/mol
Entropy at 298.15 K (vibrations below 60 cm^-1 counted as 60): 629.5 J/(mol K)
Rotational constants (GHz): 0.768, 0.289, 0.270

CCOC1(CC(=O)[C@@]23CC[C@@H]([Si](C)(C)C)N[C@@H]2CNCN3)CC1, C17H33N3O2Si:

Harmonic vibrations (cm^-1): 12, 27, 31, 41, 61, 71, 80, 95, 128, 137, 142, 152, 153, 165, 177, 184, 205, 210, 212, 222, 231, 240, 242, 262, 301, 322, 327, 334, 348, 378, 401, 411, 423, 454, 479, 497, 519, 546, 566, 582, 618, 657, 662, 679, 693, 700, 704, 738, 766, 768, 772, 781, 797, 826, 828, 853, 858, 862, 864, 870, 875, 898, 924, 928, 942, 952, 964, 978, 991, 997, 1017, 1023, 1040, 1050, 1072, 1078, 1106, 1108, 1114, 1132, 1149, 1152, 1171, 1174, 1189, 1191, 1194, 1203, 1223, 1253, 1260, 1287, 1287, 1292, 1296, 1307, 1312, 1323, 1325, 1345, 1354, 1356, 1364, 1371, 1388, 1401, 1402, 1424, 1432, 1441, 1455, 1457, 1461, 1465, 1466, 1468, 1473, 1475, 1481, 1484, 1490, 1492, 1501, 1506, 1510, 1513, 1514, 1536, 1752, 2944, 2981, 2992, 3003, 3006, 3019, 3023, 3028, 3044, 3044, 3047, 3057, 3075, 3091, 3096, 3098, 3102, 3104, 3104, 3108, 3109, 3110, 3112, 3117, 3124, 3129, 3143, 3152, 3234, 3247, 3486, 3524, 3532
Zero-point energy: 309.1 kcal/mol
Entropy at 298.15 K (vibrations below 60 cm^-1 counted as 60): 715.1 J/(mol K)
Rotational constants (GHz): 0.336, 0.177, 0.135

CCOC1(CC(=O)[C@@]23CC[C@@H]([Si](C)(C)C)N[C@H]2CNCN3)CC1, C17H33N3O2Si:

Harmonic vibrations (cm^-1): 20, 28, 29, 40, 75, 87, 88, 94, 113, 122, 136, 141, 151, 162, 172, 177, 182, 187, 196, 205, 218, 238, 253, 259, 285, 298, 304, 317, 330, 361, 412, 414, 430, 450, 462, 474, 504, 516, 524, 570, 603, 624, 651, 676, 697, 702, 723, 734, 743, 763, 772, 784, 802, 824, 837, 851, 862, 864, 870, 880, 895, 908, 924, 938, 946, 952, 977, 996, 1002, 1010, 1038, 1046, 1054, 1070, 1075, 1085, 1097, 1113, 1130, 1137, 1158, 1166, 1178, 1181, 1186, 1188, 1190, 1203, 1228, 1238, 1263, 1278, 1284, 1287, 1292, 1294, 1303, 1309, 1321, 1340, 1346, 1358, 1362, 1375, 1389, 1399, 1402, 1424, 1434, 1435, 1456, 1459, 1460, 1462, 1468, 1472, 1475, 1478, 1483, 1489, 1491, 1492, 1506, 1507, 1511, 1525, 1528, 1544, 1744, 2906, 2969, 2984, 2998, 3000, 3001, 3024, 3025, 3028, 3028, 3046, 3053, 3056, 3058, 3061, 3075, 3087, 3100, 3105, 3106, 3108, 3109, 3110, 3120, 3124, 3132, 3145, 3150, 3236, 3248, 3496, 3529, 3571
Zero-point energy: 308.5 kcal/mol
Entropy at 298.15 K (vibrations below 60 cm^-1 counted as 60): 721.6 J/(mol K)
Rotational constants (GHz): 0.319, 0.175, 0.134

CCOC1(CC(=O)[C@@]23CC[C@H]([Si](C)(C)C)N[C@H]2CNCN3)CC1, C17H33N3O2Si:

Harmonic vibrations (cm^-1): 12, 15, 28, 49, 69, 79, 85, 106, 126, 131, 139, 147, 153, 166, 175, 182, 199, 206, 213, 215, 227, 244, 255, 267, 300, 310, 322, 353, 358, 380, 414, 418, 431, 455, 462, 475, 512, 522, 562, 582, 600, 635, 657, 673, 678, 695, 704, 736, 753, 769, 773, 776, 795, 807, 820, 847, 860, 862, 867, 870, 877, 896, 905, 933, 940, 956, 978, 986, 1002, 1009, 1020, 1043, 1047, 1053, 1073, 1093, 1099, 1110, 1112, 1132, 1145, 1153, 1159, 1176, 1180, 1186, 1191, 1218, 1231, 1256, 1266, 1272, 1285, 1288, 1294, 1302, 1309, 1318, 1340, 1348, 1359, 1362, 1370, 1381, 1384, 1392, 1401, 1403, 1427, 1436, 1454, 1457, 1459, 1460, 1468, 1473, 1476, 1480, 1484, 1492, 1493, 1497, 1500, 1503, 1505, 1510, 1515, 1527, 1751, 2975, 3000, 3015, 3019, 3023, 3024, 3029, 3034, 3036, 3047, 3048, 3057, 3059, 3060, 3081, 3100, 3105, 3105, 3106, 3109, 3112, 3113, 3115, 3118, 3127, 3132, 3140, 3147, 3231, 3246, 3496, 3504, 3512
Zero-point energy: 309.0 kcal/mol
Entropy at 298.15 K (vibrations below 60 cm^-1 counted as 60): 714.0 J/(mol K)
Rotational constants (GHz): 0.423, 0.138, 0.124